Reaction enthalpies from bond strengths, computed (isolated molecules, 298.15 K, bond dissociation enthalpies in kcal/mol, ±0.4 kcal/mol)

FCBr + hydrogen, [H][H] -> hydrogen fluoride, F + bromomethane, CBr; broken F-C in FCBr 109.5, H-H in hydrogen, [H][H] 104.1; formed F-H in hydrogen fluoride, F 136.3, C-H in bromomethane, CBr 100.6; ΔH 213.6 - 236.9 = -23.3 kcal/mol